Reaction energies (computed, gas phase, 298.15 K, ±3 kJ/mol)

| reaction | ΔH (kJ/mol) | ΔG (kJ/mol) |
| --- | --- | --- |
| CSCC(O)CC(C)C = CSCC=CC(C)C + O | 46.1 | -3.0 |
| CSCC(O)CC(C)C + ClCl = CSCC(O)C(Cl)C(C)C + Cl | -121.9 | -117.9 |
| CS[SiH2]OCB(O)O + ClCl = CS[SiH2]OC(Cl)B(O)O + Cl | -126.5 | -123.3 |
| CS[SiH2]OCB(O)O + ClCl = OB(O)CO[SiH2]SCCl + Cl | -107.7 | -103.2 |
| CCOC1CCCCCCC1C(C)(C)C + C = CC + COC1CCCCCCC1C(C)(C)C | 34.3 | 29.4 |
| CCOC1CCCCCCC1C(C)(C)C + ClCl = CCOC1CCCCCCC1(Cl)C(C)(C)C + Cl | -108.7 | -103.2 |